# Geometry (calculated, isolated molecules, Å, at the energy minimum)

19
C4H10BNO3
H 0.678 3.247 0.145
C 0.647 2.342 0.741
H 0.774 0.449 2.248
O 0.388 -0.812 -2.497
N -0.235 0.067 0.452
H -0.764 -0.407 2.428
B -0.158 -1.575 -1.525
C 0.127 -0.298 1.806
H -1.883 -0.463 -0.714
H 0.179 0.124 -2.329
H 0.089 2.528 1.657
H -1.298 -1.710 0.382
H 1.664 2.062 1.013
O -0.027 -2.932 -1.563
H 0.658 -1.250 1.799
C -0.002 1.271 -0.102
O -0.311 1.506 -1.275
C -0.982 -0.940 -0.319
H 0.456 -3.208 -2.346

Structure: CC(=O)N(C)CB(O)O

16
C4H8O3Si
C -0.410 0.861 0.018
C 1.097 -0.041 -1.792
C -1.243 0.510 1.008
H -2.093 1.176 1.128
H -0.165 1.919 -1.542
H 0.925 -0.822 0.183
H -0.693 -0.457 3.525
H 1.833 -1.212 -3.039
H 1.713 0.745 0.038
O 1.692 -1.201 -2.083
H -0.141 -1.913 1.714
Si -1.115 -0.904 2.181
H -2.433 -1.554 2.318
C 0.872 0.140 -0.315
O -0.653 1.981 -0.706
O 0.813 0.774 -2.640

Structure: O=C(O)C/C(O)=C\[SiH3]

44
C12H22ClN5O3S
O 2.296 1.483 -0.256
N -0.495 0.916 0.305
H 0.563 1.140 -1.994
H -1.182 1.206 -3.349
C -0.142 -0.238 -0.522
N -1.346 0.588 -2.570
H -1.052 -2.162 -0.989
H 0.460 4.074 4.626
H 1.296 -0.816 1.007
H -1.158 -1.708 0.684
N 3.169 -2.698 -0.048
N 0.506 3.355 3.929
C -0.058 0.245 -1.980
C -0.542 2.579 3.486
H 3.796 -2.808 -0.832
H 3.212 -3.475 0.596
H 2.568 0.038 -1.633
H 0.451 -0.535 -2.560
H -1.740 0.651 1.988
C -1.230 -1.314 -0.327
H -0.260 -0.276 2.051
H -1.448 -1.416 -3.229
H -3.403 -2.046 -2.098
H 0.190 1.641 0.147
N 1.336 2.020 2.386
H 2.568 3.444 3.380
Cl -3.790 -1.522 0.604
C -2.634 -0.763 -0.560
C 2.459 0.115 -0.552
C 1.607 2.985 3.235
O 0.815 -3.334 0.264
H -1.538 2.680 3.874
C -0.014 1.754 2.536
H 3.370 -0.270 -0.094
C -2.116 -0.574 -3.011
C -0.677 0.687 1.735
H -2.651 0.295 -0.324
C 1.279 -0.766 -0.085
O 1.590 -2.563 -1.976
H 2.190 1.591 0.707
S 1.613 -2.469 -0.547
H -4.073 -0.418 -2.094
C -3.154 -0.991 -1.968
H -2.629 -0.329 -3.941

Structure: NS(=O)(=O)[C@@H](CO)[C@@]1(NCc2c[nH]cn2)CNCC[C@@H](Cl)C1

44
C12H22ClN5O3S
O 1.694 -2.002 0.963
N -0.578 0.002 0.715
H -1.250 0.743 0.855
H -0.264 2.378 0.102
H -0.939 -0.242 -3.657
C -2.375 -1.637 4.024
C -3.401 -1.656 2.079
H 0.431 -0.732 2.967
C 0.424 -0.605 -1.499
H 0.342 0.443 -4.657
O 3.558 -0.651 1.841
H -0.594 -0.964 -1.671
H 3.284 -0.307 -0.954
N -1.431 -1.435 3.137
N 0.964 -0.044 -2.736
H 0.320 2.519 -3.452
H -2.239 -1.687 5.090
C -0.522 1.837 -3.306
S 2.157 -0.764 1.522
H 1.754 1.449 0.980
H -1.324 3.101 -1.804
H 2.694 1.264 -1.457
H -1.315 2.138 -3.994
H 1.518 -0.749 -3.199
H -2.016 -1.316 -0.194
C -1.303 -1.262 0.638
N 1.385 -0.368 2.894
O 4.070 1.352 0.014
C -0.070 0.429 -3.648
C 0.390 0.400 -0.331
C -2.061 -1.450 1.908
C 2.986 0.682 -0.589
H 0.940 2.320 -1.160
H 1.022 -1.462 -1.197
H -4.211 -1.726 1.376
H 4.339 0.805 0.761
H -4.459 -1.940 3.906
H -0.581 -2.070 0.527
Cl -2.538 1.144 -1.589
C -1.007 2.063 -1.883
C 1.781 0.553 0.357
H 1.979 -0.603 3.678
C 0.036 1.829 -0.795
N -3.588 -1.780 3.436

Structure: NS(=O)(=O)[C@@H](CO)[C@]1(NCc2c[nH]cn2)CNCC[C@@H](Cl)C1

44
C12H22ClN5O3S
C 0.373 -2.054 1.710
H 0.014 -0.202 2.729
H -0.746 -3.708 2.498
O -1.455 1.443 3.101
O -1.174 2.191 -1.438
N 1.224 2.879 -0.926
H -1.490 3.183 1.970
N 2.005 0.849 -3.033
H 3.561 -1.102 -4.980
C -0.314 1.692 0.987
H -0.589 0.047 -2.176
H -2.260 -2.860 0.835
C 1.396 -0.368 -2.799
H 1.784 -2.384 -3.678
H 1.490 -0.213 1.796
N -2.409 -0.890 1.413
H 0.595 1.973 1.522
C -1.519 2.105 1.834
S -0.327 2.791 -0.449
H -2.192 0.343 -0.266
H -2.315 -0.292 2.224
H 3.589 1.351 -4.362
H -2.972 -2.616 2.413
H 1.485 2.194 -1.640
O -0.646 4.105 0.032
C -0.836 -2.622 2.433
H -2.450 1.849 1.321
Cl 1.859 -2.751 2.463
H 0.003 -1.573 -1.782
C -2.167 -2.281 1.757
N 0.698 0.054 -0.549
C 0.446 -0.532 1.787
C -0.223 0.180 0.599
H 1.426 3.838 -1.173
H -1.506 -1.251 -0.386
C 1.973 -1.331 -3.579
H 0.409 -2.396 0.675
H -2.006 1.936 3.711
H -0.824 -2.234 3.454
C -1.624 -0.404 0.287
C 2.922 0.620 -3.942
C 0.277 -0.511 -1.823
H 1.570 -0.365 -0.259
N 2.943 -0.684 -4.310

Structure: NS(=O)(=O)[C@@H](CO)[C@]1(NCc2c[nH]cn2)CNCC[C@H](Cl)C1

42
C14H25NOS
H -0.721 0.987 -2.126
C 0.520 -1.977 0.741
H -1.581 2.207 -0.156
C -0.584 -1.658 -2.672
H 2.485 -2.922 0.692
H 0.031 3.164 1.586
H 1.488 -2.029 -1.041
O -0.440 -1.611 1.401
C -0.655 2.337 1.776
H 1.453 -2.178 -3.187
C -0.319 -0.944 -1.346
H 2.187 0.095 -2.010
C 1.330 0.553 -2.518
N 0.669 -1.683 -0.575
H 0.552 0.674 2.484
H -1.036 0.259 4.476
H -0.878 -2.689 -2.474
H 1.051 0.727 0.325
H 1.228 -3.791 1.589
H 1.955 -0.138 -4.470
C 1.066 -0.163 -3.838
C 0.352 1.287 -0.303
H -1.223 -0.955 -0.739
C -1.321 0.801 3.574
C -0.117 1.433 2.889
C 1.626 -2.807 1.349
H 0.441 2.035 3.610
H 1.606 1.593 -2.701
H -3.299 1.616 4.027
H 1.939 -2.339 2.278
H 0.850 2.230 -0.551
H 0.374 -2.084 -4.555
C 0.113 0.512 -1.595
H 0.277 0.369 -4.378
H -1.466 0.676 0.698
C -2.271 1.945 3.894
H -1.794 0.090 2.896
C -0.926 1.596 0.470
H -1.955 2.485 4.786
C 0.621 -1.603 -3.607
H -1.431 -1.165 -3.156
S -2.195 3.063 2.457

Structure: CC(=O)N[C@@H]1CCCC[C@@H]1CC[C@@H]1CCCS1